Reaction thermochemistry (computed, gas phase, 298.15 K, ±0.7 kcal/mol)

reaction: heat of reaction (kcal/mol)
C#Cc1cc(S(C)(=O)=O)no1 + hydrogen, [H][H] -> C=Cc1cc(S(C)(=O)=O)no1: -45.7
C#Cc1cc(S(C)(=O)=O)no1 + methane, C -> acetylene, C#C + Cc1cc(S(C)(=O)=O)no1: 1.9
C#Cc1cc(S(C)(=O)=O)no1 + nitric acid, O[N+](=O)[O-] -> C#Cc1onc(S(C)(=O)=O)c1[N+](=O)[O-] + water, O: -17.0
C#Cc1cc(S(C)(=O)=O)no1 + chlorine, ClCl -> C#Cc1onc(S(C)(=O)=O)c1Cl + hydrogen chloride, Cl: -22.5